# Reaction thermochemistry (calculated, gas phase, 298.15 K, ±3 kJ/mol)

reaction: heat of reaction (kJ/mol)
- Cc1cc(C(C)(C)C)n[nH]1 + chlorine, ClCl ⇌ Cc1[nH]nc(C(C)(C)C)c1Cl + hydrogen chloride, Cl: -114.2
- Cc1cc(C(C)(C)C)n[nH]1 + chlorine, ClCl ⇌ Cc1cc(C(C)(C)CCl)n[nH]1 + hydrogen chloride, Cl: -122.1
- Cc1cc(C(C)(C)C)n[nH]1 + chlorine, ClCl ⇌ CC(C)(C)c1cc(CCl)[nH]n1 + hydrogen chloride, Cl: -109.7
- Cc1cc(C(C)(C)C)n[nH]1 + methane, C ⇌ ethane, CC + Cc1cc(C(C)C)n[nH]1: 19.7
- Cc1cc(C(C)(C)C)n[nH]1 + nitric acid, O[N+](=O)[O-] ⇌ Cc1[nH]nc(C(C)(C)C)c1[N+](=O)[O-] + water, O: -117.9
- Cc1cc(C(C)C)n[nH]1 + nitric acid, O[N+](=O)[O-] ⇌ Cc1[nH]nc(C(C)C)c1[N+](=O)[O-] + water, O: -127.8
- Cc1cc(C(C)C)n[nH]1 + chlorine, ClCl ⇌ Cc1[nH]nc(C(C)C)c1Cl + hydrogen chloride, Cl: -114.1
- Cc1cc(C(C)C)n[nH]1 + chlorine, ClCl ⇌ CC(C)c1cc(CCl)[nH]n1 + hydrogen chloride, Cl: -109.5
- Cc1cc(C(C)C)n[nH]1 + methane, C ⇌ ethane, CC + CCc1cc(C)[nH]n1: 17.5
- Cc1cc(C(C)C)n[nH]1 + chlorine, ClCl ⇌ Cc1cc(C(C)(C)Cl)n[nH]1 + hydrogen chloride, Cl: -134.3
- Cc1cc(C(N)=O)n[nH]1 + chlorine, ClCl ⇌ Cc1[nH]nc(C(N)=O)c1Cl + hydrogen chloride, Cl: -101.0
- Cc1cc(C(N)=O)n[nH]1 + water, O ⇌ Cc1cc(C(=O)O)n[nH]1 + ammonia, N: 15.9
- Cc1cc(C(N)=O)n[nH]1 + chlorine, ClCl ⇌ NC(=O)c1cc(CCl)[nH]n1 + hydrogen chloride, Cl: -107.4
- Cc1cc(C(N)=O)n[nH]1 + nitric acid, O[N+](=O)[O-] ⇌ Cc1[nH]nc(C(N)=O)c1[N+](=O)[O-] + water, O: -91.0
- Cc1cc(C=O)n[nH]1 + nitric acid, O[N+](=O)[O-] ⇌ Cc1[nH]nc(C=O)c1[N+](=O)[O-] + water, O: -95.0
- Cc1cc(C=O)n[nH]1 + methylamine, CN ⇌ CN=Cc1cc(C)[nH]n1 + water, O: -22.8
- Cc1cc(C=O)n[nH]1 + chlorine, ClCl ⇌ O=Cc1cc(CCl)[nH]n1 + hydrogen chloride, Cl: -106.3
- Cc1cc(C=O)n[nH]1 + hydrogen cyanide, C#N ⇌ Cc1cc(C(O)C#N)n[nH]1: -41.5
- Cc1cc(C=O)n[nH]1 + water, O ⇌ Cc1cc(C(O)O)n[nH]1: -14.4
- Cc1cc(C=O)n[nH]1 + methanol, CO ⇌ COC(O)c1cc(C)[nH]n1: -35.4
- Cc1cc(C=O)n[nH]1 + hydroxylamine, NO ⇌ Cc1cc(C=NO)n[nH]1 + water, O: -52.3
- Cc1cc(CO)[nH]n1 + chlorine, ClCl ⇌ Cc1n[nH]c(CO)c1Cl + hydrogen chloride, Cl: -114.9
- Cc1cc(CO)[nH]n1 + chlorine, ClCl ⇌ OCc1cc(CCl)n[nH]1 + hydrogen chloride, Cl: -112.2
- Cc1cc(CO)[nH]n1 + chlorine, ClCl ⇌ Cc1cc(C(O)Cl)[nH]n1 + hydrogen chloride, Cl: -134.6
- Cc1cc(CO)[nH]n1 + nitric acid, O[N+](=O)[O-] ⇌ Cc1n[nH]c(CO)c1[N+](=O)[O-] + water, O: -132.8
- Cc1cc(F)n[nH]1 + nitric acid, O[N+](=O)[O-] ⇌ Cc1[nH]nc(F)c1[N+](=O)[O-] + water, O: -107.0
- Cc1cc(F)n[nH]1 + chlorine, ClCl ⇌ Cc1[nH]nc(F)c1Cl + hydrogen chloride, Cl: -104.3
- Cc1cc(F)n[nH]1 + chlorine, ClCl ⇌ Fc1cc(CCl)[nH]n1 + hydrogen chloride, Cl: -106.0